Enthalpies of homolysis (calculated, isolated molecules, 298.15 K, ±1.9 kJ/mol)

**N#Cc1nsnc1NN**

bond: radicals formed | enthalpy of homolysis (kJ/mol)
C-C: [C]#N + NNc1[c]nsn1 | 546
C-N: N#Cc1[c]nsn1 + [NH]N | 383
N-H: N#Cc1nsnc1N[NH] + hydrogen atom ([H]) | 349
N-H: N#Cc1nsnc1[N]N + hydrogen atom ([H]) | 317
N-N: N#Cc1nsnc1[NH] + amino radical ([NH2]) | 253

**N#Cn1cccn1**

C-H: N#Cn1[c]ccn1 + hydrogen atom ([H]) | 509
C-H: N#Cn1c[c]cn1 + hydrogen atom ([H]) | 508
C-H: N#Cn1cc[c]n1 + hydrogen atom ([H]) | 493
C-N: [C]#N + C1=C[N]N=C1 | 469